**Tautomers (calculated, gas phase, 298.15 K, from a machine-learned potential, ±1.7 kJ/mol)**

tautomer A	tautomer B	ΔH (A to B) (kJ/mol)	ΔG (A to B) (kJ/mol)	B at equilibrium (%)
CSC1C=C(CC(C)=O)C1	C=C(O)C=C1CC(SC)C1	32.2	34.9	<1
CSC1C=C(CC(C)=O)C1	C=C(O)CC1=CC(SC)C1	50.5	53.1	<1
CSC1C=C(CC(C)=O)C1	CSC1CC(=CC(C)=O)C1	-15.7	-15.6	>99
CSC1C=C(CC(C)=O)C1	CSC1C=C(C=C(C)O)C1	21.5	24.0	<1
NC(=O)C1=CC(F)C1	N=C(O)C1=CC(F)C1	41.3	44.5	<1
NC(=O)C1C=C(C2CO2)C1	N=C(O)C1C=C(C2CO2)C1	50.5	51.8	<1
NC(=O)C1C=C(C2CO2)C1	NC(O)=C1C=C(C2CO2)C1	97.4	97.6	<1
NC1=CC([N+](=O)[O-])C1	N=C1CC([N+](=O)[O-])C1	-9.3	-9.1	98
NC1=CC([N+](=O)[O-])C1	N=C1CC(=[N+]([O-])O)C1	51.4	50.3	<1
NC1=CC([N+](=O)[O-])C1	NC1=CC(=[N+]([O-])O)C1	54.8	53.7	<1
NCC1C=C(O)C1	NCC1CC(=O)C1	-61.9	-62.8	>99
O=C(O)CC1C=C(C(F)(F)F)C1	OC(O)=CC1C=C(C(F)(F)F)C1	106.0	103.8	<1
O=CC1C=C(CCl)C1	OC=C1C=C(CCl)C1	31.4	31.9	<1
O=CC1C=CC1	OC=C1C=CC1	32.4	33.3	<1